A relaxed molecule, calculated positions (Å). Atoms in the order of the SMILES, hydrogens last

C1: at (2.57, 1.83, -1.04)
C2: at (2.17, 0.45, -0.59)
O3: at (2.88, -0.52, -0.79)
N4: at (0.97, 0.36, 0.04)
C5: at (0.44, -0.90, 0.49)
C6: at (0.02, -0.80, 1.94)
O7: at (-0.90, -1.41, 2.42)
C8: at (-0.66, -1.48, -0.41)
C9: at (-1.70, -0.46, -0.87)
C10: at (-2.27, 0.33, 0.28)
O11: at (-1.70, 1.26, 0.81)
O12: at (-3.46, -0.11, 0.68)
H13: at (3.55, 2.06, -0.63)
H14: at (1.86, 2.60, -0.73)
H15: at (2.65, 1.83, -2.12)
H16: at (0.39, 1.18, 0.15)
H17: at (1.29, -1.59, 0.47)
H18: at (0.65, -0.13, 2.55)
H19: at (-1.14, -2.29, 0.14)
H20: at (-0.19, -1.91, -1.30)
H21: at (-2.50, -0.97, -1.39)
H22: at (-1.24, 0.26, -1.55)
H23: at (-3.70, 0.41, 1.46)

SMILES: CC(=O)N[C@@H](C=O)CCC(=O)O